## Conformers, calculated (gas phase, atoms numbered as in the SMILES, hydrogens last, from a machine-learned potential, ±0.1 kcal/mol)

### C#C[C@@]1(C(=O)c2nc(OC)nc3ccncc23)CCCO[C@H]1CN

| conformer | shape | ΔE (kcal/mol) |
| --- | --- | --- |
| 1 | C2-C3-C4-O5 25°; C3-C4-C6-N7 -35°; N7-C8-O9-C10 -179°; O21-C22-C23-N24 179°; C22-C23-N24-H41 -149°; C2 on C3 axial; C4 on C3 equatorial; C23 on C22 equatorial | 0.00 |
| 2 | C2-C3-C4-O5 -150°; C3-C4-C6-N7 49°; N7-C8-O9-C10 -180°; O21-C22-C23-N24 -63°; C22-C23-N24-H41 54°; C2 on C3 axial; C4 on C3 equatorial; C23 on C22 equatorial | 0.35 |
| 3 | C2-C3-C4-O5 26°; C3-C4-C6-N7 -46°; N7-C8-O9-C10 -180°; O21-C22-C23-N24 -61°; C22-C23-N24-H41 55°; C2 on C3 axial; C4 on C3 equatorial; C23 on C22 equatorial | 2.18 |
| 4 | C2-C3-C4-O5 166°; C3-C4-C6-N7 -74°; N7-C8-O9-C10 -5°; O21-C22-C23-N24 57°; C22-C23-N24-H41 -53°; C2 on C3 axial; C4 on C3 equatorial; C23 on C22 equatorial | 2.36 |
| 5 | C2-C3-C4-O5 -153°; C3-C4-C6-N7 46°; N7-C8-O9-C10 -2°; O21-C22-C23-N24 47°; C22-C23-N24-H41 63°; C2 on C3 axial; C4 on C3 equatorial; C23 on C22 equatorial | 3.78 |

### C#C[C@@]1(C(C)(C)C)[C@@H](C=O)C[C@H]1OC

| conformer | shape | ΔE (kcal/mol) |
| --- | --- | --- |
| 1 | C2-C3-C4-C5 179°; C3-C8-C9-O10 -120°; C11-C12-O13-C14 -73° | 0.00 |
| 2 | C2-C3-C4-C5 -176°; C3-C8-C9-O10 -117°; C11-C12-O13-C14 -179° | 0.19 |
| 3 | C2-C3-C4-C5 -178°; C3-C8-C9-O10 120°; C11-C12-O13-C14 -69° | 0.31 |
| 4 | C2-C3-C4-C5 65°; C3-C8-C9-O10 119°; C11-C12-O13-C14 -179° | 0.57 |
| 5 | C2-C3-C4-C5 59°; C3-C8-C9-O10 -125°; C11-C12-O13-C14 -173° | 0.91 |

### C#C[C@@]1(C(C)(C)C)[C@H](C=O)C[C@@H]1OC

| conformer | shape | ΔE (kcal/mol) |
| --- | --- | --- |
| 1 | C2-C3-C4-C5 -58°; C3-C8-C9-O10 -110°; C11-C12-O13-C14 156° | 0.00 |
| 2 | C2-C3-C4-C5 -57°; C3-C8-C9-O10 -109°; C11-C12-O13-C14 72° | 0.23 |
| 3 | C2-C3-C4-C5 61°; C3-C8-C9-O10 111°; C11-C12-O13-C14 74° | 2.08 |

### C#C[C@]1(C(C)(C)C)[C@@H](OC)C[C@@H]1C=O

| conformer | shape | ΔE (kcal/mol) |
| --- | --- | --- |
| 1 | C2-C3-C4-C5 60°; C3-C8-O9-C10 -95°; C11-C12-C13-O14 5° | 0.00 |
| 2 | C2-C3-C4-C5 61°; C3-C8-O9-C10 -178°; C11-C12-C13-O14 6° | 0.20 |
| 3 | C2-C3-C4-C5 -59°; C3-C8-O9-C10 -95°; C11-C12-C13-O14 135° | 0.94 |
| 4 | C2-C3-C4-C5 169°; C3-C8-O9-C10 -180°; C11-C12-C13-O14 13° | 1.75 |